Computed positions (bohr), displacements from the relaxed shape (bohr), forces (hartree/bohr, ±0.00018) and work on the way back, half of force times distance (hartree), distorted molecules. Atoms in the order of the SMILES, hydrogens last

# O=C(CCC(F)(F)F)OO

15
positions, displacements, forces, work
O 1.257 -3.676 1.345 0.000 0.000 0.000 0.0002 -0.0004 0.0000 0.0000
C -0.650 -2.718 0.544 0.000 0.000 0.000 -0.0010 0.0002 0.0001 0.0000
C -1.057 0.027 -0.038 0.000 0.000 0.000 0.0015 -0.0021 -0.0003 0.0000
C 1.458 1.399 -0.239 0.000 0.000 0.000 -0.0119 -0.0082 0.0008 0.0000
C 1.093 4.181 -0.675 0.000 0.000 0.000 -0.1379 -0.0873 0.0155 0.0000
F -0.219 4.640 -2.792 0.000 0.000 0.000 -0.0189 -0.0026 -0.0128 0.0000
F 3.039 5.229 -0.860 -0.266 -0.143 0.025 0.1863 0.0986 -0.0176 0.0320
F -0.173 5.269 1.230 0.000 0.000 0.000 -0.0188 0.0015 0.0132 0.0000
O -2.759 -4.053 0.086 0.000 0.000 0.000 0.0001 -0.0003 0.0000 0.0000
O -2.395 -6.665 0.735 0.000 0.000 0.000 0.0004 -0.0002 0.0002 0.0000
H -2.157 0.192 -1.770 0.000 0.000 0.000 0.0003 0.0001 0.0004 0.0000
H -2.203 0.817 1.481 0.000 0.000 0.000 0.0001 0.0002 0.0002 0.0000
H 2.554 1.170 1.482 0.000 0.000 0.000 0.0002 0.0002 0.0006 0.0000
H 2.577 0.666 -1.801 0.000 0.000 0.000 -0.0001 0.0002 -0.0003 0.0000
H -0.632 -6.623 1.299 0.000 0.000 0.000 -0.0005 0.0001 -0.0002 0.0000

Sum of the work: 0.0320 hartree. Energy above the relaxed shape: 0.0270 hartree

# N[C@](O)(CC(=O)O)CC(F)F

20
positions, displacements, forces, work
N 2.152 -1.884 -2.291 0.028 -0.114 -0.092 0.0904 0.2168 0.0956 0.0155
C 1.010 -0.538 -0.178 0.142 0.029 -0.083 -0.0590 -0.0346 0.0120 0.0052
O 0.506 -2.218 2.100 0.047 -0.021 0.090 0.0149 0.0197 -0.0279 0.0011
C -1.577 0.521 -0.985 0.078 0.024 0.047 -0.0288 -0.0109 -0.0204 0.0017
C -3.569 -1.599 -1.787 -0.138 -0.077 0.147 0.0599 0.0695 -0.0314 0.0091
O -3.169 -3.773 -1.548 0.032 -0.006 0.011 -0.0068 -0.0523 0.0175 -0.0001
O -5.325 -0.627 -3.316 0.070 -0.066 -0.112 0.0060 0.0265 0.0172 0.0016
C 2.600 1.470 0.850 -0.015 -0.039 -0.027 0.0259 0.0321 0.0225 0.0011
C 1.849 2.626 3.478 0.065 -0.101 0.170 0.0122 0.1100 -0.1767 0.0202
F -0.272 4.218 2.803 -0.023 -0.050 -0.109 0.0248 -0.0126 0.0269 0.0014
F 3.743 4.123 4.222 0.068 -0.110 0.039 -0.0042 -0.0003 0.0096 -0.0001
H 1.268 -3.086 -2.870 0.178 0.172 -0.055 -0.1390 -0.1802 -0.0853 0.0255
H 3.706 -2.477 -1.605 -0.108 -0.020 0.024 0.0564 -0.0248 0.0119 0.0027
H -0.472 -3.540 1.356 0.185 -0.024 -0.074 -0.0070 -0.0093 0.0018 0.0006
H -1.305 1.932 -2.523 0.047 0.093 0.037 -0.0050 -0.0161 0.0044 0.0008
H -2.629 1.556 0.421 -0.021 0.050 -0.067 0.0091 0.0038 0.0139 0.0005
H -6.492 -1.903 -3.669 -0.022 0.063 -0.011 -0.0222 -0.0255 -0.0104 0.0005
H 4.397 0.692 1.319 -0.056 0.040 0.075 0.0207 -0.0107 -0.0038 0.0009
H 2.930 2.978 -0.573 0.072 0.012 -0.019 -0.0048 -0.0063 0.0140 0.0003
H 1.302 1.425 4.662 0.022 0.037 -0.118 -0.0434 -0.0949 0.1085 0.0086

Sum of the work: 0.0972 hartree. Energy above the relaxed shape: 0.0897 hartree

# N[C@H](S)C(=O)NCC(=O)O

18
positions, displacements, forces, work
N 3.391 -0.826 -2.965 -0.031 -0.044 -0.069 0.0257 0.0556 0.0435 0.0031
C 3.932 -0.851 -0.169 0.001 0.051 0.045 -0.0091 -0.0242 -0.0390 0.0015
S 5.372 -3.888 0.722 -0.069 -0.012 0.025 0.0057 0.0033 -0.0235 0.0005
C 1.547 -0.475 1.353 -0.001 0.025 -0.017 -0.0065 0.0081 -0.0155 -0.0002
O 1.492 -0.920 3.593 -0.002 0.008 -0.043 -0.0034 -0.0016 0.0173 0.0004
N -0.458 0.456 0.058 -0.023 0.026 -0.026 0.0246 -0.0019 -0.0128 0.0001
C -2.711 0.989 1.369 0.046 0.002 0.002 -0.0319 -0.0045 -0.0082 0.0007
C -4.688 1.791 -0.570 0.018 -0.018 -0.042 -0.0148 0.0122 -0.0284 -0.0004
O -4.390 2.042 -2.859 -0.041 0.015 -0.099 0.0026 -0.0081 0.0409 0.0021
O -6.938 2.315 0.555 -0.013 0.025 -0.041 0.0145 -0.0058 0.0048 0.0003
H 2.769 -2.445 -3.493 0.047 0.005 0.026 -0.0157 -0.0474 -0.0155 0.0007
H 4.975 -0.376 -3.942 -0.046 0.051 -0.066 -0.0032 -0.0033 0.0018 0.0001
H 5.229 0.624 0.281 0.030 -0.024 0.018 0.0076 0.0123 0.0009 0.0000
H 4.692 -3.713 3.069 -0.011 0.052 -0.047 -0.0061 0.0001 0.0242 0.0005
H -0.308 0.819 -1.845 -0.046 0.020 -0.068 -0.0004 -0.0028 0.0158 0.0006
H -2.588 2.480 2.773 -0.067 -0.004 0.005 0.0048 0.0036 0.0016 0.0002
H -3.429 -0.684 2.382 0.024 -0.024 -0.007 0.0021 0.0052 -0.0034 0.0000
H -8.131 2.868 -0.703 -0.054 0.051 0.015 0.0034 -0.0007 -0.0047 0.0001

Sum of the work: 0.0104 hartree. Energy above the relaxed shape: 0.0104 hartree

# O=CCC(=O)/C=C\CCO

20
positions, displacements, forces, work
O -2.184 2.325 -7.640 0.002 -0.008 0.015 -0.0025 -0.0040 0.0033 0.0000
C -2.363 2.562 -5.380 -0.016 -0.035 0.021 0.0076 0.0166 -0.0062 0.0004
C -3.179 0.507 -3.613 0.004 -0.003 0.016 -0.0312 -0.0002 0.0008 0.0001
C -1.445 0.387 -1.400 -0.020 -0.008 -0.026 0.0218 -0.0106 0.0054 0.0002
O -1.254 2.218 -0.014 0.021 -0.015 -0.030 -0.0023 0.0030 0.0033 0.0001
C 0.135 -1.940 -1.088 0.066 -0.008 -0.044 -0.0104 0.0094 0.0259 0.0010
C 1.023 -2.705 1.210 -0.016 0.032 0.054 0.0125 -0.0188 -0.0448 0.0016
C 0.863 -1.420 3.648 0.028 0.054 -0.024 -0.0180 -0.0075 0.0323 0.0008
C 3.124 0.188 4.311 -0.039 0.052 0.043 0.0256 -0.0037 -0.0126 0.0009
O 3.635 2.074 2.460 0.038 0.041 0.009 -0.0108 -0.0031 0.0088 0.0002
H -1.865 4.385 -4.473 0.021 -0.018 -0.001 -0.0023 -0.0044 0.0003 0.0000
H -5.099 1.074 -2.839 -0.054 0.037 0.068 0.0204 -0.0072 -0.0101 0.0010
H -3.321 -1.243 -4.681 -0.007 0.016 -0.016 -0.0017 -0.0007 0.0027 0.0000
H 0.328 -3.134 -2.724 0.033 -0.045 -0.007 0.0020 -0.0024 -0.0016 -0.0001
H 2.099 -4.509 1.099 0.014 -0.011 -0.013 -0.0082 0.0139 0.0066 0.0002
H 0.739 -2.876 5.186 0.075 0.036 0.046 -0.0015 0.0108 -0.0128 0.0002
H -0.851 -0.258 3.756 -0.016 0.017 0.006 0.0036 -0.0023 -0.0004 0.0000
H 4.823 -1.024 4.382 -0.031 0.020 0.068 -0.0055 0.0046 -0.0015 -0.0001
H 2.923 0.952 6.206 0.008 -0.002 0.055 -0.0049 0.0056 0.0016 0.0000
H 1.991 2.622 1.860 0.015 0.031 0.027 0.0060 0.0007 -0.0009 0.0000

Sum of the work: 0.0065 hartree. Energy above the relaxed shape: 0.0065 hartree